Electron affinities of radicals (computed, gas phase, 298.15 K, ±0.02 eV):

radical: anion | electron affinity (eV)
- [NH]CC1CCN(O)C1: [NH-]CC1CCN(O)C1 | 0.967
- NCC1CCN([O])C1: NCC1CCN([O-])C1 | 0.575
- [NH]CC1CCN(S)C1: [NH-]CC1CCN(S)C1 | 1.081
- NCC1CCN([S])C1: NCC1CCN([S-])C1 | 1.306
- [NH]CC1CCN([N+](=O)[O-])C1: [NH-]CC1CCN([N+](=O)[O-])C1 | 1.394